A distorted molecule, computed positions (nm) and forces (kJ/mol/nm, ±9). Atoms in the order of the SMILES, hydrogens last

O=C1OC[C@@H](OC(F)(F)F)[C@H]1c1ccc(F)cc1:

Energy above the relaxed shape: 40.9 kJ/mol

{"atoms": ["O", "C", "O", "C", "C", "O", "C", "F", "F", "F", "C", "C", "C", "C", "C", "F", "C", "C", "H", "H", "H", "H", "H", "H", "H", "H"],
 "positions": [[0.2304, 0.1361, 0.1636], [0.1965, 0.0275, 0.1247], [0.2302, -0.0847, 0.1902], [0.1815, -0.1982, 0.1235], [0.0711, -0.1491, 0.0349], [-0.0503, -0.1355, 0.1069], [-0.1465, -0.2266, 0.0879], [-0.0931, -0.3486, 0.1138], [-0.1861, -0.2286, -0.0397], [-0.2432, -0.2074, 0.167], [0.1247, -0.0108, -0.0013], [0.0226, 0.09, -0.0521], [-0.0566, 0.1624, 0.0334], [-0.1545, 0.2511, -0.0099], [-0.1629, 0.2699, -0.149], [-0.2581, 0.3577, -0.1923], [-0.0846, 0.2023, -0.2374], [0.0094, 0.1093, -0.1847], [0.2625, -0.2449, 0.0635], [0.1454, -0.275, 0.1953], [0.0509, -0.2096, -0.0584], [0.2013, -0.0245, -0.0794], [-0.047, 0.1546, 0.1428], [-0.216, 0.3089, 0.0546], [-0.1034, 0.22, -0.3426], [0.0695, 0.0572, -0.2566]],
 "forces": [[-398.0, -510.0, -253.0], [865.0, 1127.0, 258.0], [283.0, -51.0, 834.0], [159.0, -2011.0, -4.0], [-542.0, -607.0, -2055.0], [-341.0, 1171.0, 668.0], [2828.0, -978.0, -1224.0], [-429.0, -343.0, -189.0], [-409.0, -71.0, 127.0], [-1658.0, 557.0, 974.0], [-958.0, 556.0, -548.0], [1148.0, -936.0, 1001.0], [-1187.0, 884.0, 2130.0], [1053.0, -410.0, -1559.0], [-1124.0, 598.0, 1210.0], [639.0, -494.0, -51.0], [299.0, -551.0, -46.0], [-962.0, 1099.0, -2408.0], [-382.0, 338.0, 251.0], [296.0, 720.0, -292.0], [437.0, 455.0, 1113.0], [-123.0, -28.0, 283.0], [157.0, -230.0, -624.0], [-303.0, 202.0, 476.0], [375.0, -200.0, 28.0], [278.0, -284.0, -101.0]]}

Bond to hydrogen, length, relaxed length, force on H away from its neighbour:
C4–H19 0.1111 0.1090 -556
C4–H20 0.1112 0.1084 -782
C5–H21 0.1130 0.1087 -1240
C11–H22 0.1102 0.1094 -282
C13–H23 0.1101 0.1080 -590
C14–H24 0.1062 0.1079 574
C17–H25 0.1083 0.1080 -125
C18–H26 0.1072 0.1082 362